Reaction enthalpies from bond strengths, calculated (isolated molecules, 298.15 K, bond dissociation enthalpies in kcal/mol, ±0.6 kcal/mol)

N#CN1CC(Cc2ccccc2)CC1=O + C -> CCc1ccccc1 + N#CN1CCCC1=O; broken C-C in N#CN1CC(Cc2ccccc2)CC1=O 77.0, C-H in C 104.7; formed C-C in CCc1ccccc1 77.5, C-H in N#CN1CCCC1=O 98.5; ΔH 181.7 - 176.0 = 5.7 kcal/mol

C#Cc1ccnc(Br)c1 + ClCl -> Cl + C#Cc1ccnc(Br)c1Cl; broken H-C in C#Cc1ccnc(Br)c1 115.5, Cl-Cl in ClCl 57.8; formed H-Cl in Cl 103.0, C-Cl in C#Cc1ccnc(Br)c1Cl 95.9; ΔH 173.3 - 198.9 = -25.6 kcal/mol